## Isomers of C10H10F3NO (calculated, gas phase, 298.15 K, from a machine-learned potential, ±0.7 kcal/mol)

isomer,relative enthalpy (kcal/mol)
OC/C=N/Cc1ccc(C(F)(F)F)cc1,29.1
FC(F)(F)OC/N=C/Cc1ccccc1,26.9
Cc1ccc(C/N=C\OC(F)(F)F)cc1,24.3
Nc1ccc(CC(=O)CC(F)(F)F)cc1,9.4
O=C(Cc1ccccc1)NCC(F)(F)F,0.0